**Isomers, calculated (gas phase, 298.15 K)**

C7H9Cl (±0.8 kJ/mol):

isomer: enthalpy above the lowest of these (kJ/mol)
- C=C[C@@H]1C[C@@H]1/C=C/Cl: 5
- C=C[C@@H]1C[C@H]1/C=C/Cl: 7
- C=C[C@@H]1C[C@H]1/C=C\Cl: 0
- C=C[C@@H]1C[C@@H]1/C=C\Cl: 1

C11H11FO2 (±1 kJ/mol):

- CC(=O)C[C@@H]1O[C@@H]1c1ccc(F)cc1: 0
- CC(=O)C[C@@H]1O[C@H]1c1ccc(F)cc1: 2

C3H8BNO2S (±0.8 kJ/mol):

- CS/C=N\CB(O)O: 3
- CS/C=N/CB(O)O: 0

C13H11N5O2 (±4 kJ/mol):

- C#CCc1nc(C(=O)NC(=O)Nc2ccccc2)n[nH]1: 112
- C#Cc1cnc(C(=O)Nc2nccnc2OCC)nc1: 242
- NC(=O)[C@@H](Oc1cccc2nc[nH]c12)c1ccnnc1: 124
- O=[N+]([O-])c1nccc2ccc(CNc3ccn[nH]3)cc12: 388
- Cc1c(C(=O)O)ccc2cnc(Cc3nn[nH]n3)cc12: 85
- Oc1ccccc1OC[C@@H]1Cc2nc3nn[nH]c3nc21: 291
- OCCc1cc(/C=N/O)c2c(c1)ncc1nnncc12: 385
- CC(=O)c1c[nH]nc1COc1cnc2ccnnc2c1: 238
- Nc1nnc(NC(=O)Nc2cccc3ccccc23)o1: 0
- N[C@@H](C(=O)c1ccc2ccnnc2n1)c1cc(O)c[nH]1: 206
- CN(C)c1ccc(C(=O)Oc2cnccc2C#N)nn1: 225